Tautomers, calculated (gas phase, 298.15 K, ±0.03 eV):

tautomer A: tautomer B, ΔH (A to B) (eV), ΔG (A to B) (eV)
COC(=O)CNS(=O)(=O)c1cccc(Cl)c1: COC(O)=CNS(=O)(=O)c1cccc(Cl)c1, 0.989, 1.005
COC(=O)CNS(=O)(=O)c1cccc(N(C)C)c1: COC(O)=CNS(=O)(=O)c1cccc(N(C)C)c1, 0.987, 0.981
COC(=O)CNS(=O)(=O)c1ccccc1: COC(O)=CNS(=O)(=O)c1ccccc1, 0.962, 0.985
COC(=O)c1cccc(S(=O)(=O)NCC(N)=O)c1: COC(=O)c1cccc(S(=O)(=O)NCC(=N)O)c1, 0.608, 0.593
COC(=O)c1cccc(S(=O)(=O)NCC(N)=O)c1: COC(=O)c1cccc(S(=O)(=O)NC=C(N)O)c1, 0.942, 0.937
COCNS(=O)(=O)c1cccc(O)c1: COCNS(=O)(=O)C1=CC=CC(=O)C1, 0.752, 0.730
COCNS(=O)(=O)c1cccc(OC(C)=O)c1: C=C(O)Oc1cccc(S(=O)(=O)NCOC)c1, 1.128, 1.153
COCNS(=O)(=O)c1cccc(S)c1: COCNS(=O)(=O)C1=CC=CC(=S)C1, 1.001, 1.006
COc1cccc(S(=O)(=O)NCC(C)=O)c1: COc1cccc(S(=O)(=O)NC=C(C)O)c1, 0.293, 0.320
COc1cccc(S(=O)(=O)NCC(C)=O)c1: C=C(O)CNS(=O)(=O)c1cccc(OC)c1, 0.561, 0.581